## Calculated conformers (isolated molecules, atoms numbered as in the SMILES, hydrogens last, ±0.4 kJ/mol)

### COc1ccc(C[C@@H](S)OC(C)=O)cc1

{"conformer": "1", "shape": "C1-O2-C3-C4 1°; C5-C6-C7-C8 -86°; C6-C7-C8-S9 176°; C7-C8-S9-H24 -168°; C7-C8-O10-C11 162°", "relative_energy_kj_per_mol": 0.0}
{"conformer": "2", "shape": "C1-O2-C3-C4 180°; C5-C6-C7-C8 75°; C6-C7-C8-S9 71°; C7-C8-S9-H24 -167°; C7-C8-O10-C11 164°", "relative_energy_kj_per_mol": 2.9}
{"conformer": "3", "shape": "C1-O2-C3-C4 180°; C5-C6-C7-C8 96°; C6-C7-C8-S9 -54°; C7-C8-S9-H24 -160°; C7-C8-O10-C11 163°", "relative_energy_kj_per_mol": 2.9}
{"conformer": "4", "shape": "C1-O2-C3-C4 -1°; C5-C6-C7-C8 76°; C6-C7-C8-S9 70°; C7-C8-S9-H24 -167°; C7-C8-O10-C11 164°", "relative_energy_kj_per_mol": 3.3}
{"conformer": "5", "shape": "C1-O2-C3-C4 0°; C5-C6-C7-C8 97°; C6-C7-C8-S9 -62°; C7-C8-S9-H24 52°; C7-C8-O10-C11 85°", "relative_energy_kj_per_mol": 6.0}

### CC(=O)N[C@@H](N)[P@@](C)c1ccc(N)cc1

{"conformer": "1", "shape": "C1-C2-N4-C5 -176°; C2-N4-C5-N6 68°; N4-C5-N6-H21 55°; N4-C5-P7-C8 -180°; C5-P7-C9-C10 103°", "relative_energy_kj_per_mol": 0.0}
{"conformer": "2", "shape": "C1-C2-N4-C5 -178°; C2-N4-C5-N6 69°; N4-C5-N6-H21 -63°; N4-C5-P7-C8 -179°; C5-P7-C9-C10 -76°", "relative_energy_kj_per_mol": 0.1}
{"conformer": "3", "shape": "C1-C2-N4-C5 -178°; C2-N4-C5-N6 65°; N4-C5-N6-H21 57°; N4-C5-P7-C8 176°; C5-P7-C9-C10 -78°", "relative_energy_kj_per_mol": 0.5}
{"conformer": "4", "shape": "C1-C2-N4-C5 -176°; C2-N4-C5-N6 133°; N4-C5-N6-H21 167°; N4-C5-P7-C8 69°; C5-P7-C9-C10 118°", "relative_energy_kj_per_mol": 3.6}
{"conformer": "5", "shape": "C1-C2-N4-C5 -179°; C2-N4-C5-N6 133°; N4-C5-N6-H21 168°; N4-C5-P7-C8 71°; C5-P7-C9-C10 123°", "relative_energy_kj_per_mol": 3.9}

### CC(=O)N[C@@H](N)[P@](C)c1ccc(N)cc1

{"conformer": "1", "shape": "C1-C2-N4-C5 174°; C2-N4-C5-N6 71°; N4-C5-N6-H21 -62°; N4-C5-P7-C8 162°; C5-P7-C9-C10 52°", "relative_energy_kj_per_mol": 0.0}
{"conformer": "2", "shape": "C1-C2-N4-C5 175°; C2-N4-C5-N6 106°; N4-C5-N6-H21 -63°; N4-C5-P7-C8 162°; C5-P7-C9-C10 44°", "relative_energy_kj_per_mol": 1.6}
{"conformer": "3", "shape": "C1-C2-N4-C5 177°; C2-N4-C5-N6 129°; N4-C5-N6-H21 177°; N4-C5-P7-C8 64°; C5-P7-C9-C10 -86°", "relative_energy_kj_per_mol": 3.4}
{"conformer": "4", "shape": "C1-C2-N4-C5 -172°; C2-N4-C5-N6 71°; N4-C5-N6-H21 57°; N4-C5-P7-C8 52°; C5-P7-C9-C10 -87°", "relative_energy_kj_per_mol": 3.5}
{"conformer": "5", "shape": "C1-C2-N4-C5 174°; C2-N4-C5-N6 65°; N4-C5-N6-H21 -61°; N4-C5-P7-C8 -98°; C5-P7-C9-C10 49°", "relative_energy_kj_per_mol": 7.6}

### CC(=O)c1ccc(OC(F)(F)F)s1

{"conformer": "1", "shape": "C1-C2-C4-C5 0°; C6-C7-O8-C9 0°; C7-O8-C9-F10 61°", "relative_energy_kj_per_mol": 0.0}
{"conformer": "2", "shape": "C1-C2-C4-C5 -1°; C6-C7-O8-C9 -180°; C7-O8-C9-F10 -61°", "relative_energy_kj_per_mol": 4.1}
{"conformer": "3", "shape": "C1-C2-C4-C5 -179°; C6-C7-O8-C9 -1°; C7-O8-C9-F10 61°", "relative_energy_kj_per_mol": 5.2}
{"conformer": "4", "shape": "C1-C2-C4-C5 -179°; C6-C7-O8-C9 179°; C7-O8-C9-F10 61°", "relative_energy_kj_per_mol": 8.9}

### CS(=O)(=O)/C=N/OC(=O)CN

{"conformer": "1", "shape": "C1-S2-C5-N6 0°; C5-N6-O7-C8 -179°; N6-O7-C8-O9 0°; O7-C8-C10-N11 -179°; C8-C10-N11-H18 -59°", "relative_energy_kj_per_mol": 0.0}
{"conformer": "2", "shape": "C1-S2-C5-N6 -1°; C5-N6-O7-C8 179°; N6-O7-C8-O9 180°; O7-C8-C10-N11 -180°; C8-C10-N11-H18 -58°", "relative_energy_kj_per_mol": 5.6}
{"conformer": "3", "shape": "C1-S2-C5-N6 1°; C5-N6-O7-C8 178°; N6-O7-C8-O9 -3°; O7-C8-C10-N11 160°; C8-C10-N11-H18 41°", "relative_energy_kj_per_mol": 5.6}

### Cc1c(C#CF)cc(C(=O)O)nc1C=O

{"conformer": "1", "shape": "C7-C8-C9-O10 0°; C8-C9-O11-H20 0°; N12-C13-C14-O15 179°; hydrogen bond O11-H···N12 2.01 Å", "relative_energy_kj_per_mol": 0.0}
{"conformer": "2", "shape": "C7-C8-C9-O10 0°; C8-C9-O11-H20 0°; N12-C13-C14-O15 179°; hydrogen bond O11-H···N12 2.01 Å", "relative_energy_kj_per_mol": 2.5}
{"conformer": "3", "shape": "C7-C8-C9-O10 0°; C8-C9-O11-H20 -180°; N12-C13-C14-O15 180°", "relative_energy_kj_per_mol": 10.4}
{"conformer": "4", "shape": "C7-C8-C9-O10 179°; C8-C9-O11-H20 180°; N12-C13-C14-O15 180°", "relative_energy_kj_per_mol": 15.3}
{"conformer": "5", "shape": "C7-C8-C9-O10 0°; C8-C9-O11-H20 0°; N12-C13-C14-O15 0°; hydrogen bond O11-H···N12 2.00 Å", "relative_energy_kj_per_mol": 15.5}